Electron affinities of radicals (computed, gas phase, 298.15 K, machine-learned potential, ±0.5 kcal/mol)

radical                      anion                         electron affinity (kcal/mol)
[CH2]S(=O)(=O)N1CCC(C#N)CC1  [CH2-]S(=O)(=O)N1CCC(C#N)CC1  58.3
CS(=O)(=O)N1CC[C](C#N)CC1    CS(=O)(=O)N1CC[C-](C#N)CC1    41.4